**Heats of reaction (calculated, isolated molecules, 298.15 K, from a machine-learned potential, ±0.6 kcal/mol)**

reaction	type	heat of reaction (kcal/mol)
O=Cc1cc(C2CC2)[nH]n1 + C = C=O + Cc1cc(C2CC2)[nH]n1	exchange of groups with methane	12.0
CS(=O)CC(=N)CF + ClCl = N=C(CF)CS(=O)CCl + Cl	chlorination of a saturated carbon	-25.0